**Weakest bonds, computed (gas phase, 298.15 K, ±0.5 kcal/mol)**

| molecule | weakest bond | bond dissociation enthalpy (kcal/mol) |
| --- | --- | --- |
| COOCCCl | O-O | 38.6 |
| COCN(C(=O)O)[N+](=O)[O-] | N-N | 45.6 |
| O=[N+]([O-])OCc1ccc(C(F)(F)F)cc1 | N-O | 40.8 |
| OOC1CCCC(O)C1 | O-O | 44.5 |
| CC(=O)OOC(=O)C[N+](=O)[O-] | O-O | 36.5 |
| Nc1ccc(CO[N+](=O)[O-])cc1 | N-O | 42.3 |
| COC(=O)C=CCOO | O-O | 43.8 |